## Calculated conformers (isolated molecules, atoms numbered as in the SMILES, hydrogens last, from a machine-learned potential, ±0.004 eV)

### COC(=O)c1cccc(F)c1CN

conformer: shape | relative energy (eV)
1: C1-O2-C3-O4 1°; O2-C3-C5-C6 26°; C9-C11-C12-N13 94°; C11-C12-N13-H22 63° | 0.000
2: C1-O2-C3-O4 -2°; O2-C3-C5-C6 147°; C9-C11-C12-N13 -88°; C11-C12-N13-H22 62° | 0.044
3: C1-O2-C3-O4 -1°; O2-C3-C5-C6 41°; C9-C11-C12-N13 -115°; C11-C12-N13-H22 -171° | 0.086

### COC(=O)c1cccc(OC(C)=O)c1CN

1: C1-O2-C3-O4 -1°; O2-C3-C5-C6 -29°; C8-C9-O10-C11 91°; C9-O10-C11-C12 178°; C9-C14-C15-N16 -89° | 0.000
2: C1-O2-C3-O4 -2°; O2-C3-C5-C6 146°; C8-C9-O10-C11 88°; C9-O10-C11-C12 178°; C9-C14-C15-N16 -85° | 0.049
3: C1-O2-C3-O4 -1°; O2-C3-C5-C6 -29°; C8-C9-O10-C11 94°; C9-O10-C11-C12 -180°; C9-C14-C15-N16 -91° | 0.049
4: C1-O2-C3-O4 2°; O2-C3-C5-C6 28°; C8-C9-O10-C11 -66°; C9-O10-C11-C12 180°; C9-C14-C15-N16 91°; hydrogen bond N16-H···O4 2.30 Å | 0.056
5: C1-O2-C3-O4 2°; O2-C3-C5-C6 -142°; C8-C9-O10-C11 83°; C9-O10-C11-C12 168°; C9-C14-C15-N16 75° | 0.071

### COc1c(C2CC2)cccc1[N+](=O)[O-]

1: C1-O2-C3-C4 -84°; C3-C4-C5-C6 -153°; C10-C11-N12-O13 134° | 0.000
2: C1-O2-C3-C4 80°; C3-C4-C5-C6 59°; C10-C11-N12-O13 44° | 0.043
3: C1-O2-C3-C4 -111°; C3-C4-C5-C6 161°; C10-C11-N12-O13 -140° | 0.071
4: C1-O2-C3-C4 119°; C3-C4-C5-C6 -37°; C10-C11-N12-O13 -42° | 0.101

### COc1c(C=O)cccc1Cc1ccccc1

1: C1-O2-C3-C4 -76°; C3-C4-C5-O6 172°; C9-C10-C11-C12 111°; C10-C11-C12-C13 127° | 0.000
2: C1-O2-C3-C4 -88°; C3-C4-C5-O6 177°; C9-C10-C11-C12 -80°; C10-C11-C12-C13 -70° | 0.048
3: C1-O2-C3-C4 -86°; C3-C4-C5-O6 176°; C9-C10-C11-C12 -1°; C10-C11-C12-C13 90° | 0.054
4: C1-O2-C3-C4 -92°; C3-C4-C5-O6 176°; C9-C10-C11-C12 -59°; C10-C11-C12-C13 -66° | 0.057
5: C1-O2-C3-C4 -85°; C3-C4-C5-O6 175°; C9-C10-C11-C12 -90°; C10-C11-C12-C13 -90° | 0.059

### COc1c(CN)cccc1N(C)C

1: C1-O2-C3-C4 -107°; C3-C4-C5-N6 -68°; C4-C5-N6-H19 60°; C9-C10-N11-C12 -119° | 0.000
2: C1-O2-C3-C4 118°; C3-C4-C5-N6 -71°; C4-C5-N6-H19 -52°; C9-C10-N11-C12 120° | 0.041
3: C1-O2-C3-C4 104°; C3-C4-C5-N6 -81°; C4-C5-N6-H19 -61°; C9-C10-N11-C12 -11° | 0.043
4: C1-O2-C3-C4 -105°; C3-C4-C5-N6 -172°; C4-C5-N6-H19 69°; C9-C10-N11-C12 -119° | 0.069

### COc1c(S)cccc1C1CC1

1: C1-O2-C3-C4 94°; C3-C4-S5-H16 16°; C8-C9-C10-C11 -43° | 0.000
2: C1-O2-C3-C4 -99°; C3-C4-S5-H16 -14°; C8-C9-C10-C11 -51° | 0.053
3: C1-O2-C3-C4 -101°; C3-C4-S5-H16 174°; C8-C9-C10-C11 -51° | 0.079